Conformers of CC(C)OC(=O)CC(F)F (computed, isolated molecules, atoms numbered as in the SMILES, hydrogens last, machine-learned potential, ±0.4 kJ/mol):

| conformer | shape | ΔE (kJ/mol) |
| --- | --- | --- |
| 1 | C1-C2-O4-C5 -81°; C2-O4-C5-O6 -1°; O4-C5-C7-C8 -148°; C5-C7-C8-F9 -173° | 0.00 |
| 2 | C1-C2-O4-C5 -157°; C2-O4-C5-O6 0°; O4-C5-C7-C8 -150°; C5-C7-C8-F9 -174° | 0.22 |
| 3 | C1-C2-O4-C5 -80°; C2-O4-C5-O6 -3°; O4-C5-C7-C8 -45°; C5-C7-C8-F9 -60° | 2.18 |